Conformers, calculated (isolated molecules, atoms numbered as in the SMILES, hydrogens last, from a machine-learned potential, ±0.4 kJ/mol):

COC(=O)C#C[C@]12NCN[C@H]1C[C@H]2Cl

conformer: shape, ΔE (kJ/mol)
1: C1-O2-C3-O4 0°, 0.0
2: C1-O2-C3-O4 0°, 12.4
3: C1-O2-C3-O4 0°, 14.7
4: C1-O2-C3-O4 0°, 15.5
5: C1-O2-C3-O4 -179°, 19.6

COC(=O)C#C[C@]12NCN[C@@H]1C[C@@H]2Cl

1: C1-O2-C3-O4 0°, 0.0
2: C1-O2-C3-O4 0°, 11.3
3: C1-O2-C3-O4 0°, 14.2
4: C1-O2-C3-O4 179°, 15.3
5: C1-O2-C3-O4 -180°, 27.5

N#CC#Cc1nc(/C=N\O)[nH]c1F

1: N6-C7-C8-N9 -180°; C8-N9-O10-H15 -180°; hydrogen bond N11-H···O10 2.06 Å, 0.0
2: N6-C7-C8-N9 0°; C8-N9-O10-H15 0°; hydrogen bond O10-H···N6 1.81 Å, 21.7